# Calculated isomers (gas phase, 298.15 K)

## C5H7NO3 (±0.19 kcal/mol)

isomer	enthalpy above the lowest of these (kcal/mol)
NC(=O)CC(=O)/C=C\O	0.0
NC(=O)CC(=O)/C=C/O	7.6

## C12H14FNOS (±0.3 kcal/mol)

isomer	enthalpy above the lowest of these (kcal/mol)
FC#C[C@@H]1C[C@@H](NOCCc2ccsc2)C1	0.0
FC#C[C@@H]1C[C@H](NOCCc2ccsc2)C1	1.0

## C8H9F2NO2S (±0.2 kcal/mol)

isomer	enthalpy above the lowest of these (kcal/mol)
Cc1nc2c(o1)CS[C@H](C(F)F)[C@H]2O	0.0
Cc1nc2c(o1)CS[C@H](C(F)F)[C@@H]2O	0.0

## C6H14NOP (±0.19 kcal/mol)

isomer	enthalpy above the lowest of these (kcal/mol)
CN(/C=C/P(C)C)CO	0.0
CN(/C=C\P(C)C)CO	1.1

## C9H7N5O2 (±0.7 kcal/mol)

isomer	enthalpy above the lowest of these (kcal/mol)
Nc1nccc(OC(=O)c2ccnnc2)n1	0.0
NC(=O)c1cc(/C=C/c2nnon2)ccn1	36.9
O=[N+]([O-])c1cnc(/C=C\c2ccncn2)[nH]1	55.8

## C11H17BClF3O3S2 (±0.3 kcal/mol)

isomer	enthalpy above the lowest of these (kcal/mol)
C[C@]1(COB(O)[C@H]2SCC[C@H](Cl)[C@H]2C(F)(F)F)CSCO1	0.0
C[C@]1(COB(O)[C@H]2SCC[C@@H](Cl)[C@H]2C(F)(F)F)CSCO1	3.9
C[C@]1(COB(O)[C@H]2SCC[C@H](Cl)[C@@H]2C(F)(F)F)CSCO1	5.7
C[C@]1(COB(O)[C@@H]2SCC[C@H](Cl)[C@@H]2C(F)(F)F)CSCO1	6.0